A distorted molecule: calculated positions (bohr) and forces (hartree/bohr, ±0.00018); atoms in the order of the SMILES, hydrogens last

N#CCc1cccnc1C(F)F:

Energy above the relaxed shape: 0.0094 hartree

atom	x (bohr)	y (bohr)	z (bohr)	Fx (hartree/bohr)	Fy (hartree/bohr)	Fz (hartree/bohr)
N1	-5.122	4.241	2.885	-0.0098	0.0135	0.0004
C2	-3.955	2.425	2.665	0.0113	-0.0125	0.0044
C3	-2.371	0.178	2.403	0.0069	0.0044	0.0001
C4	-0.513	0.487	0.208	0.0019	0.0033	0.0124
C5	-0.248	2.704	-1.159	0.0126	-0.0111	-0.0041
C6	1.599	2.839	-3.047	-0.0090	-0.0257	0.0144
C7	3.055	0.710	-3.503	0.0082	-0.0186	0.0152
N8	2.952	-1.499	-2.134	-0.0216	0.0424	-0.0077
C9	1.149	-1.463	-0.342	0.0186	-0.0426	-0.0004
C10	1.104	-4.033	1.037	-0.0340	0.0134	-0.0286
F11	1.487	-3.811	3.482	0.0053	0.0034	0.0288
F12	-1.315	-5.084	0.759	0.0166	0.0052	0.0015
H13	-1.383	-0.219	4.232	-0.0086	0.0039	-0.0174
H14	-3.613	-1.388	1.976	-0.0014	-0.0060	0.0029
H15	-1.409	4.262	-0.692	-0.0096	0.0151	0.0007
H16	1.879	4.488	-4.128	0.0018	0.0157	-0.0100
H17	4.504	0.731	-4.912	0.0043	0.0011	-0.0074
H18	2.435	-5.328	0.230	0.0065	-0.0049	-0.0052